**Enthalpies of isomers, computed (isolated molecules, 298.15 K)**

**C15H21ClN6Si (±1.4 kJ/mol)**

| isomer | relative enthalpy (kJ/mol) |
| --- | --- |
| CC/C(=N\c1cnc([Si](C)(C)C)nn1)c1cnccc1[C@H](N)Cl | 5.1 |
| CC/C(=N/c1cnc([Si](C)(C)C)nn1)c1cnccc1[C@H](N)Cl | 0.0 |

**C9H11NO2 (±0.9 kJ/mol)**

| isomer | relative enthalpy (kJ/mol) |
| --- | --- |
| C=CC/C=N\OC(=O)CC#CC | 0.2 |
| C=CC/C=N/OC(=O)CC#CC | 0.0 |

**C12H15ClN2O4S (±1.3 kJ/mol)**

| isomer | relative enthalpy (kJ/mol) |
| --- | --- |
| C[C@H]1C[C@H]2[C@H](C(=O)CCS(=O)(=O)c3cnco3)[C@@]2(Cl)N1 | 0.5 |
| C[C@H]1C[C@@H]2[C@H](C(=O)CCS(=O)(=O)c3cnco3)[C@]2(Cl)N1 | 0.0 |

**C13H20FN7O2 (±4 kJ/mol)**

| isomer | relative enthalpy (kJ/mol) |
| --- | --- |
| CN[C@]1(/N=C/[C@]23C[C@](F)(Cc4nnco4)[C@H]2NCO3)CNCN1 | 258.0 |
| NNc1nccc(CC(=O)N2CC[C@H]3NCO[C@H](F)[C@H]3[C@@H]2N)n1 | 0.0 |